**Computed vibrations (gas phase, harmonic)**

CC(=O)c1cocc1S, C6H6O2S:

Frequencies (harmonic, cm-1): 43, 103, 163, 181, 249, 261, 303, 402, 421, 560, 561, 606, 642, 672, 756, 824, 883, 951, 963, 1049, 1057, 1078, 1182, 1207, 1256, 1331, 1384, 1425, 1478, 1488, 1552, 1600, 1727, 2678, 3049, 3122, 3168, 3277, 3294
Zero-point energy: 281 kJ/mol
Entropy at 298.15 K (vibrations below 60 cm^-1 counted as 60): 389.4 J/(mol K)
Rotational constants (GHz): 1.790, 1.383, 0.784

CC(=O)c1cocc1S(C)(=O)=O, C7H8O4S:

Frequencies (harmonic, cm-1): 42, 81, 115, 124, 154, 177, 195, 218, 283, 302, 336, 358, 444, 504, 516, 568, 583, 616, 644, 679, 785, 818, 861, 894, 961, 984, 988, 1047, 1063, 1090, 1171, 1181, 1213, 1247, 1320, 1350, 1381, 1388, 1427, 1455, 1476, 1477, 1487, 1566, 1596, 1750, 3048, 3062, 3120, 3166, 3169, 3190, 3282, 3301
Zero-point energy: 384 kJ/mol
Entropy at 298.15 K (vibrations below 60 cm^-1 counted as 60): 448.6 J/(mol K)
Rotational constants (GHz): 1.226, 0.757, 0.527

CC(C)(C)c1cocc1C(=O)O, C9H12O3:

Frequencies (harmonic, cm-1): 45, 98, 160, 162, 194, 226, 236, 273, 312, 318, 329, 351, 388, 434, 473, 550, 566, 612, 624, 681, 707, 773, 809, 845, 856, 894, 952, 956, 968, 1051, 1060, 1064, 1094, 1163, 1193, 1240, 1250, 1259, 1276, 1326, 1362, 1399, 1399, 1428, 1434, 1485, 1498, 1500, 1511, 1518, 1532, 1574, 1616, 1799, 3028, 3031, 3035, 3100, 3102, 3106, 3112, 3145, 3148, 3292, 3298, 3784
Zero-point energy: 520 kJ/mol
Entropy at 298.15 K (vibrations below 60 cm^-1 counted as 60): 437.6 J/(mol K)
Rotational constants (GHz): 1.283, 0.859, 0.580

CC(C)(C)c1cocc1C1CC1, C11H16O:

Frequencies (harmonic, cm-1): 39, 74, 145, 149, 162, 228, 239, 272, 304, 311, 328, 330, 376, 399, 480, 531, 578, 616, 638, 701, 776, 800, 814, 837, 845, 888, 917, 936, 948, 953, 961, 1048, 1053, 1055, 1070, 1081, 1093, 1131, 1135, 1186, 1205, 1217, 1247, 1248, 1256, 1272, 1336, 1362, 1398, 1399, 1425, 1433, 1471, 1485, 1492, 1497, 1508, 1511, 1514, 1527, 1589, 1645, 3027, 3029, 3033, 3101, 3103, 3107, 3109, 3121, 3130, 3142, 3154, 3164, 3231, 3246, 3279, 3284
Zero-point energy: 644 kJ/mol
Entropy at 298.15 K (vibrations below 60 cm^-1 counted as 60): 445.8 J/(mol K)
Rotational constants (GHz): 1.271, 0.818, 0.579

CC(C)(C)c1cocc1C=O, C9H12O2:

Frequencies (harmonic, cm-1): 88, 109, 169, 170, 223, 239, 280, 288, 314, 319, 344, 352, 443, 465, 488, 602, 616, 694, 772, 798, 838, 845, 890, 952, 958, 968, 1014, 1051, 1060, 1084, 1130, 1189, 1243, 1250, 1262, 1296, 1325, 1399, 1399, 1413, 1429, 1438, 1485, 1498, 1499, 1511, 1517, 1532, 1573, 1620, 1749, 2925, 3027, 3031, 3034, 3101, 3103, 3104, 3112, 3139, 3142, 3269, 3294
Zero-point energy: 505 kJ/mol
Entropy at 298.15 K (vibrations below 60 cm^-1 counted as 60): 418.9 J/(mol K)
Rotational constants (GHz): 1.389, 1.131, 0.721

CC(C)(C)c1cocc1[N+](=O)[O-], C8H11NO3:

Frequencies (harmonic, cm-1): 33, 102, 167, 173, 211, 230, 231, 269, 317, 326, 337, 357, 401, 437, 477, 566, 612, 621, 669, 756, 806, 827, 852, 854, 890, 953, 954, 967, 1051, 1059, 1084, 1104, 1196, 1227, 1251, 1258, 1266, 1325, 1385, 1400, 1400, 1423, 1431, 1485, 1499, 1501, 1509, 1518, 1533, 1562, 1578, 1629, 3030, 3035, 3039, 3104, 3106, 3109, 3116, 3154, 3155, 3300, 3307
Zero-point energy: 488 kJ/mol
Entropy at 298.15 K (vibrations below 60 cm^-1 counted as 60): 432.0 J/(mol K)
Rotational constants (GHz): 1.312, 0.878, 0.595